Calculated conformers (isolated molecules, atoms numbered as in the SMILES, hydrogens last, ±0.1 kcal/mol)

COC(=O)NC(=O)N1CC[C@](OC)(O[C@@H](F)C(C)=O)S1:

conformer	shape	relative energy (kcal/mol)
1	C1-O2-C3-O4 0°; O2-C3-N5-C6 178°; C3-N5-C6-O7 16°; N5-C6-N8-C9 168°; C10-C11-O12-C13 175°	0.00
2	C1-O2-C3-O4 1°; O2-C3-N5-C6 -175°; C3-N5-C6-O7 -4°; N5-C6-N8-C9 -163°; C10-C11-O12-C13 175°	0.48
3	C1-O2-C3-O4 1°; O2-C3-N5-C6 -175°; C3-N5-C6-O7 0°; N5-C6-N8-C9 -160°; C10-C11-O12-C13 179°	1.09
4	C1-O2-C3-O4 4°; O2-C3-N5-C6 -8°; C3-N5-C6-O7 -138°; N5-C6-N8-C9 174°; C10-C11-O12-C13 48°	3.81
5	C1-O2-C3-O4 1°; O2-C3-N5-C6 -173°; C3-N5-C6-O7 10°; N5-C6-N8-C9 -7°; C10-C11-O12-C13 169°	5.66

C=C[C@H](N/C=C\C#CC)OC(F)(F)F:

conformer	shape	relative energy (kcal/mol)
1	C1-C2-C3-N4 131°; C2-C3-N4-C5 -55°; C3-N4-C5-C6 -154°; C2-C3-O10-C11 -145°; C3-O10-C11-F12 -54°	0.00
2	C1-C2-C3-N4 -18°; C2-C3-N4-C5 167°; C3-N4-C5-C6 156°; C2-C3-O10-C11 -115°; C3-O10-C11-F12 179°	0.11
3	C1-C2-C3-N4 -21°; C2-C3-N4-C5 -64°; C3-N4-C5-C6 -156°; C2-C3-O10-C11 -149°; C3-O10-C11-F12 -176°	0.41
4	C1-C2-C3-N4 -126°; C2-C3-N4-C5 172°; C3-N4-C5-C6 157°; C2-C3-O10-C11 -111°; C3-O10-C11-F12 58°	0.96
5	C1-C2-C3-N4 135°; C2-C3-N4-C5 160°; C3-N4-C5-C6 164°; C2-C3-O10-C11 91°; C3-O10-C11-F12 -161°	2.52

CS(=O)(=O)[C@@H]1[C@H]2[C@H](CN)[C@H]21:

conformer	shape	relative energy (kcal/mol)
1	C1-S2-C5-C6 149°; C6-C7-C8-N9 89°; C7-C8-N9-H19 176°	0.00
2	C1-S2-C5-C6 150°; C6-C7-C8-N9 -156°; C7-C8-N9-H19 67°	0.04
3	C1-S2-C5-C6 150°; C6-C7-C8-N9 86°; C7-C8-N9-H19 -54°	0.15
4	C1-S2-C5-C6 150°; C6-C7-C8-N9 -155°; C7-C8-N9-H19 -63°	0.24
5	C1-S2-C5-C6 145°; C6-C7-C8-N9 -41°; C7-C8-N9-H19 71°	0.56

Cc1ccc([C@H](O)CC(C)(C)C)cc1:

conformer	shape	relative energy (kcal/mol)
1	C4-C5-C6-O7 -125°; C5-C6-O7-H21 47°; C5-C6-C8-C9 -66°; C6-C8-C9-C10 -50°	0.00
2	C4-C5-C6-O7 -144°; C5-C6-O7-H21 50°; C5-C6-C8-C9 -166°; C6-C8-C9-C10 58°	0.01
3	C4-C5-C6-O7 42°; C5-C6-O7-H21 51°; C5-C6-C8-C9 -164°; C6-C8-C9-C10 180°	0.07
4	C4-C5-C6-O7 -140°; C5-C6-O7-H21 53°; C5-C6-C8-C9 -157°; C6-C8-C9-C10 68°	0.15
5	C4-C5-C6-O7 -125°; C5-C6-O7-H21 -173°; C5-C6-C8-C9 -65°; C6-C8-C9-C10 75°	1.38

CO/C(CC(C)(C)C)=N/C[S@](C)=O:

conformer	shape	relative energy (kcal/mol)
1	C1-O2-C3-C4 179°; O2-C3-C4-C5 -81°; C3-C4-C5-C6 -62°; C3-N9-C10-S11 88°; N9-C10-S11-C12 56°	0.00
2	C1-O2-C3-C4 -180°; O2-C3-C4-C5 83°; C3-C4-C5-C6 -177°; C3-N9-C10-S11 -93°; N9-C10-S11-C12 -178°	1.25
3	C1-O2-C3-C4 -177°; O2-C3-C4-C5 83°; C3-C4-C5-C6 -173°; C3-N9-C10-S11 127°; N9-C10-S11-C12 57°	1.35
4	C1-O2-C3-C4 179°; O2-C3-C4-C5 -79°; C3-C4-C5-C6 63°; C3-N9-C10-S11 -177°; N9-C10-S11-C12 -65°	1.98

CO/C(CC(C)(C)C)=N\C[S@](C)=O:

conformer	shape	relative energy (kcal/mol)
1	C1-O2-C3-C4 46°; O2-C3-C4-C5 76°; C3-C4-C5-C6 -68°; C3-N9-C10-S11 85°; N9-C10-S11-C12 62°	0.00
2	C1-O2-C3-C4 -21°; O2-C3-C4-C5 -91°; C3-C4-C5-C6 180°; C3-N9-C10-S11 94°; N9-C10-S11-C12 65°	0.68
3	C1-O2-C3-C4 49°; O2-C3-C4-C5 -119°; C3-C4-C5-C6 52°; C3-N9-C10-S11 84°; N9-C10-S11-C12 65°	0.78
4	C1-O2-C3-C4 23°; O2-C3-C4-C5 90°; C3-C4-C5-C6 62°; C3-N9-C10-S11 -88°; N9-C10-S11-C12 -69°	1.92